## Calculated electron affinities of radicals (gas phase, 298.15 K, from a machine-learned potential, ±3 kJ/mol)

radical,anion,electron affinity (kJ/mol)
N#C[C]1CN1C1CCC1,N#C[C-]1CN1C1CCC1,172
[CH2]C(=O)c1ccc(C2CC2)nc1,[CH2-]C(=O)c1ccc(C2CC2)nc1,212
[CH2]S(=O)(=O)C1(C(O)c2ccncc2)CN(B(O)O)Cc2c[nH]nc21,[CH2-]S(=O)(=O)C1(C(O)c2ccncc2)CN(B(O)O)Cc2c[nH]nc21,263
CS(=O)(=O)C1(C([O])c2ccncc2)CN(B(O)O)Cc2c[nH]nc21,CS(=O)(=O)C1(C([O-])c2ccncc2)CN(B(O)O)Cc2c[nH]nc21,300
CS(=O)(=O)C1(C(O)c2ccncc2)CN(B([O])O)Cc2c[nH]nc21,CS(=O)(=O)C1(C(O)c2ccncc2)CN(B([O-])O)Cc2c[nH]nc21,355
CS(=O)(=O)C1(C(O)c2ccncc2)CN(B(O)O)CC2=C[N]N=C21,CS(=O)(=O)C1(C(O)c2ccncc2)CN(B(O)O)Cc2c[n-]nc21,407